Proton affinities, computed (gas phase, 298.15 K, ±1.9 kJ/mol):

**NC1C(=O)NC1CF**

| ion formed | atom | proton affinity (kJ/mol) |
| --- | --- | --- |
| [NH3+]C1C(=O)NC1CF | N | 885 |
| NC1C(=[OH+])NC1CF | O | 870 |

**C#CC=CC=CS**

| ion formed | atom | proton affinity (kJ/mol) |
| --- | --- | --- |
| C#CC=CC=C[SH2+] | S | 785 |